Calculated geometry and vibrations (isolated molecules, Å, at the energy minimum)

**C=CS(=O)(=O)CCCF, C5H9FO2S**

18
C=CS(=O)(=O)CCCF C5H9FO2S
H -1.3752 1.0486 0.6716
O -0.0118 -1.0326 -2.7146
H -0.2768 1.4088 -1.5394
O -1.8183 -0.9831 -1.0004
F 1.6144 2.4094 1.0140
H 0.4100 -3.5092 1.0843
S -0.4326 -0.8673 -1.3550
C -0.2865 1.0522 0.6102
H 0.0841 0.2977 1.3052
C 0.4861 -2.0028 -0.3765
C -0.1336 -2.7715 0.5122
C 0.1449 0.7174 -0.8069
H -0.0871 2.6415 2.0534
H 1.2281 0.7181 -0.9225
H 1.5434 -2.0511 -0.5983
H -1.2001 -2.6765 0.6613
C 0.2242 2.4061 1.0375
H -0.1133 3.1941 0.3640

Frequencies (harmonic, cm-1): 40, 78, 86, 138, 174, 244, 257, 273, 355, 413, 458, 517, 524, 659, 701, 756, 829, 915, 920, 984, 1003, 1022, 1066, 1099, 1111, 1170, 1197, 1253, 1284, 1300, 1321, 1375, 1402, 1422, 1427, 1458, 1490, 1524, 1659, 3055, 3060, 3063, 3106, 3120, 3129, 3155, 3200, 3256
Zero-point energy: 88.7 kcal/mol
Entropy at 298.15 K (vibrations below 60 cm^-1 counted as 60): 416.3 J/(mol K)
Rotational constants (GHz): 2.274, 0.789, 0.722

**CC(=O)CCC(=O)/N=C/P(C)C, C8H14NO2P**

26
CC(=O)CCC(=O)/N=C/P(C)C C8H14NO2P
H -3.1536 -2.0915 2.5588
C 3.0136 1.5432 -1.8642
C -2.3386 -1.0553 0.8945
C 1.7279 3.3333 -0.0745
C 1.6193 0.6142 0.3629
H 0.8810 3.2016 -0.7471
H 1.3594 3.5073 0.9355
O -1.8321 0.0468 0.8759
O 0.6807 -1.9242 1.2636
H -2.6229 -2.4802 -0.6589
H 2.2958 4.2110 -0.3790
H -0.2351 -2.5511 -1.4017
N 1.4361 -0.4437 -0.3279
H 3.6304 2.3207 -2.3129
H 1.0632 0.7721 1.2936
H -0.7983 -0.8860 -1.3951
P 2.8480 1.8755 -0.0748
C -3.4938 -1.3881 1.7979
H 2.0424 1.5099 -2.3565
C 0.5320 -1.3903 0.1889
H -1.5972 -3.0296 0.6522
C -0.5899 -1.7436 -0.7586
H -3.8649 -0.4875 2.2763
C -1.8197 -2.1727 0.0144
H -4.2915 -1.8762 1.2389
H 3.5079 0.5842 -2.0023

Frequencies (harmonic, cm-1): 17, 24, 44, 81, 90, 100, 114, 134, 165, 186, 218, 232, 251, 290, 306, 320, 404, 459, 499, 579, 616, 651, 684, 738, 760, 786, 806, 836, 894, 903, 928, 949, 972, 979, 1000, 1038, 1080, 1162, 1201, 1222, 1257, 1318, 1330, 1356, 1380, 1396, 1411, 1446, 1462, 1463, 1465, 1475, 1477, 1479, 1487, 1642, 1760, 1769, 3030, 3035, 3040, 3044, 3050, 3063, 3093, 3117, 3121, 3126, 3130, 3132, 3143, 3165
Zero-point energy: 132.1 kcal/mol
Entropy at 298.15 K (vibrations below 60 cm^-1 counted as 60): 522.1 J/(mol K)
Rotational constants (GHz): 1.560, 0.374, 0.339

**CC(=O)CCC(=O)/N=C\P(C)C, C8H14NO2P**

26
CC(=O)CCC(=O)/N=C\P(C)C C8H14NO2P
H 2.9247 -1.8090 1.0283
H 1.8672 -0.2309 4.3481
H -3.1689 2.4029 -1.6164
H 2.8870 -1.4284 3.5596
H -0.9889 -0.1585 -3.1163
H -1.6389 2.3090 -2.5223
C -2.5330 1.7622 -2.2189
H -0.0248 -2.1773 -1.8928
H -0.4348 0.8626 1.1514
C -2.0896 0.5665 -1.4275
C 2.3153 -0.5157 3.3975
C -1.4333 -0.5569 -2.2053
H -0.8292 -1.6299 -0.4317
H 1.2035 1.4947 1.4440
C 0.4051 0.8708 1.8416
C 0.7702 -0.3889 -1.0562
P 0.9669 -0.8369 2.1914
O -2.2529 0.4849 -0.2288
H 0.0543 1.2853 2.7872
H -3.0504 1.4529 -3.1269
C -0.3993 -1.2928 -1.3781
C 2.0332 -1.2367 0.7604
N 1.8578 -1.0479 -0.4859
O 0.8045 0.7816 -1.3669
H -2.2313 -1.2418 -2.5044
H 2.9856 0.2779 3.0690

Frequencies (harmonic, cm-1): 22, 38, 44, 80, 98, 130, 154, 159, 182, 187, 226, 235, 255, 276, 327, 382, 433, 477, 518, 573, 622, 642, 685, 714, 740, 776, 788, 844, 871, 905, 906, 950, 963, 978, 1002, 1040, 1083, 1144, 1196, 1223, 1257, 1323, 1339, 1371, 1382, 1395, 1411, 1451, 1461, 1462, 1471, 1475, 1480, 1486, 1486, 1681, 1750, 1773, 3036, 3040, 3042, 3044, 3052, 3054, 3102, 3110, 3115, 3126, 3127, 3132, 3156, 3164
Zero-point energy: 132.4 kcal/mol
Entropy at 298.15 K (vibrations below 60 cm^-1 counted as 60): 511.0 J/(mol K)
Rotational constants (GHz): 1.506, 0.468, 0.412